Conformers of C=C[C@@H](O/C=C\CN)C(C)C, computed (isolated molecules, atoms numbered as in the SMILES, hydrogens last, from a machine-learned potential, ±0.1 kcal/mol):

conformer  shape                                                                                        energy above the lowest (kcal/mol)
1          C1-C2-C3-O4 120°; C2-C3-O4-C5 -71°; C3-O4-C5-C6 173°; C5-C6-C7-N8 -131°; C6-C7-N8-H20 -179°  0.00
2          C1-C2-C3-O4 130°; C2-C3-O4-C5 -68°; C3-O4-C5-C6 -179°; C5-C6-C7-N8 114°; C6-C7-N8-H20 60°    0.35
3          C1-C2-C3-O4 -2°; C2-C3-O4-C5 -78°; C3-O4-C5-C6 169°; C5-C6-C7-N8 -58°; C6-C7-N8-H20 -177°    0.36
4          C1-C2-C3-O4 130°; C2-C3-O4-C5 -70°; C3-O4-C5-C6 -176°; C5-C6-C7-N8 116°; C6-C7-N8-H20 -55°   0.47
5          C1-C2-C3-O4 132°; C2-C3-O4-C5 -165°; C3-O4-C5-C6 -151°; C5-C6-C7-N8 129°; C6-C7-N8-H20 -65°  0.78